Distorted molecules, computed positions (Å) and forces (eV/Å, ±0.009). Atoms in the order of the SMILES, hydrogens last

CP(C)/N=C/C=C\Cl

Energy above the relaxed shape: 0.216 eV

atom x y z Fx Fy Fz
C1 1.242 -0.792 -1.530 -1.357 -1.518 0.501
P2 -0.191 0.293 -1.777 -1.306 -0.219 0.820
C3 -1.512 -1.004 -2.075 1.912 -0.262 -1.381
N4 -0.738 0.666 -0.146 0.392 0.171 -0.693
C5 0.085 0.766 0.828 0.982 -0.705 -0.403
C6 -0.377 1.194 2.132 0.718 -0.074 -0.843
C7 0.402 1.318 3.199 -0.376 -0.068 1.012
Cl8 2.054 0.855 3.306 0.003 0.073 -0.123
H9 2.104 -0.253 -1.277 1.216 0.752 0.566
H10 1.015 -1.601 -0.785 0.339 0.763 -0.528
H11 1.441 -1.264 -2.475 0.085 -0.290 -0.531
H12 -1.457 -1.798 -1.346 -0.033 -0.139 0.320
H13 -1.313 -1.452 -3.090 -0.279 0.437 0.921
H14 -2.464 -0.543 -2.080 -0.943 0.449 0.042
H15 1.172 0.485 0.741 -0.898 0.364 0.083
H16 -1.398 1.483 2.156 -0.721 0.222 0.337
H17 -0.022 1.639 4.144 0.265 0.042 -0.099

Bond to hydrogen, length, relaxed length, force on H away from its neighbour:
C1–H9 1.048 1.089 1.524
C1–H10 1.123 1.090 -0.968
C1–H11 1.075 1.090 0.610
C3–H12 1.079 1.091 0.317
C3–H13 1.127 1.089 -1.052
C3–H14 1.058 1.088 1.044
C5–H15 1.126 1.092 -0.964
C6–H16 1.061 1.083 0.762
C7–H17 1.084 1.078 -0.177

CC(C)(C)c1cc(-c2cccs2)n[nH]1

Energy above the relaxed shape: 0.485 eV

atom x y z Fx Fy Fz
C1 0.925 -2.150 1.616 0.657 0.389 -0.835
C2 -0.156 -2.167 0.580 -1.213 -1.268 -0.881
C3 0.167 -3.189 -0.540 2.241 0.445 0.229
C4 -1.483 -2.575 1.226 -0.048 -2.216 -0.893
C5 -0.328 -0.853 -0.045 0.743 3.197 -0.243
C6 0.352 0.369 0.201 -0.943 -1.228 -0.762
C7 -0.249 1.294 -0.694 1.205 1.040 1.135
C8 0.086 2.713 -0.867 0.404 0.499 0.765
C9 1.013 3.488 -0.178 0.382 -2.459 0.927
C10 1.038 4.816 -0.570 1.757 0.932 1.047
C11 0.164 5.105 -1.533 -1.454 1.399 -1.616
S12 -0.744 3.743 -1.933 -1.030 -0.615 -1.057
N13 -1.217 0.758 -1.371 -1.117 -0.343 -1.405
N14 -1.246 -0.525 -1.014 0.677 -0.876 1.134
H15 0.725 -1.450 2.390 -0.275 0.599 0.701
H16 1.046 -3.112 2.039 0.036 -1.034 0.486
H17 1.872 -1.877 1.161 0.193 0.071 -0.058
H18 1.160 -2.869 -1.025 -1.448 -0.573 0.548
H19 0.313 -4.186 -0.106 -0.080 0.196 -0.142
H20 -0.587 -3.241 -1.306 -0.356 0.050 -0.243
H21 -1.386 -3.608 1.645 0.057 0.771 -0.088
H22 -1.750 -1.916 1.999 -0.487 0.883 0.955
H23 -2.310 -2.684 0.494 0.444 0.423 0.317
H24 1.150 0.557 0.886 0.168 -0.066 0.155
H25 1.673 3.041 0.595 -0.530 0.505 -0.657
H26 1.748 5.522 -0.174 -0.018 0.127 0.090
H27 -0.057 6.055 -2.061 0.352 -0.861 0.626
H28 -1.906 -1.154 -1.416 -0.320 0.014 -0.235

Bond to hydrogen, length, relaxed length, force on H away from its neighbour:
C1–H15 1.063 1.091 0.957
C1–H16 1.058 1.089 1.139
C1–H17 1.086 1.090 0.211
C3–H18 1.151 1.090 -1.640
C3–H19 1.097 1.091 -0.245
C3–H20 1.076 1.091 0.420
C4–H21 1.119 1.091 -0.740
C4–H22 1.050 1.090 1.381
C4–H23 1.110 1.091 -0.581
C6–H24 1.068 1.074 0.213
C9–H25 1.110 1.080 -0.976
C10–H26 1.077 1.078 0.105
C11–H27 1.109 1.077 -1.106
N14–H28 0.996 1.002 0.298

CC(C)(C)COC(=O)/C=C/C1CCC1

Energy above the relaxed shape: 6.905 eV

atom x y z Fx Fy Fz
C1 -1.188 -2.570 2.797 4.023 0.610 -4.851
C2 -1.466 -1.132 3.123 4.878 1.796 -3.119
C3 -2.531 -1.156 3.961 -9.670 2.044 0.648
C4 -0.168 -0.505 3.923 -3.239 0.276 -2.800
C5 -1.803 -0.144 1.895 1.803 -14.844 -3.168
O6 -0.712 -0.286 1.080 2.792 1.283 -3.362
C7 -0.828 0.252 -0.254 6.162 -1.503 3.751
O8 -1.654 0.976 -0.577 -4.801 2.286 -1.532
C9 0.519 0.204 -0.918 -1.668 3.064 -5.827
C10 0.668 0.949 -2.203 1.060 -3.007 5.333
C11 1.962 0.999 -3.019 -5.618 -3.194 1.493
C12 1.663 0.633 -4.568 4.582 -5.691 3.050
C13 2.772 1.639 -4.768 -3.203 1.280 -2.518
C14 2.336 2.301 -3.481 7.436 -2.346 0.352
H15 -0.241 -2.661 2.019 -1.340 0.444 2.377
H16 -0.994 -3.152 3.635 0.314 -0.963 1.482
H17 -1.782 -3.090 2.087 -1.887 -0.136 0.010
H18 -2.509 -1.671 4.881 0.372 -0.420 1.080
H19 -3.016 -0.087 4.066 1.026 -1.756 0.571
H20 -3.498 -1.671 3.333 2.324 0.970 1.691
H21 0.644 -0.445 3.211 0.463 -0.375 0.503
H22 -0.200 -1.168 4.733 1.231 -0.541 1.406
H23 -0.532 0.494 4.165 0.439 0.019 0.462
H24 -2.501 -0.713 1.192 -0.849 1.068 1.825
H25 -2.073 0.677 2.134 -3.113 10.583 3.012
H26 1.364 -0.249 -0.562 1.573 -1.499 1.164
H27 -0.165 1.572 -2.402 -0.679 0.435 -0.821
H28 2.701 0.357 -2.522 0.065 0.372 -0.617
H29 1.811 -0.550 -4.791 0.411 2.546 0.381
H30 0.744 0.703 -4.946 -3.683 1.663 -1.068
H31 3.680 1.184 -4.924 2.245 -0.663 0.449
H32 2.496 2.158 -5.644 0.491 1.211 -1.205
H33 3.163 2.659 -2.916 0.612 0.984 0.554
H34 1.656 2.974 -3.550 -4.554 4.002 -0.706

Bond to hydrogen, length, relaxed length, force on H away from its neighbour:
C1–H15 1.229 1.089 -2.570
C1–H16 1.039 1.090 1.794
C1–H17 1.062 1.092 1.116
C3–H18 1.055 1.090 1.155
C3–H19 1.179 1.090 -1.964
C3–H20 1.263 1.092 -3.016
C4–H21 1.082 1.089 -0.004
C4–H22 1.047 1.090 1.392
C4–H23 1.090 1.091 -0.027
C5–H24 1.142 1.091 -1.136
C5–H25 0.897 1.091 11.430
C9–H26 1.023 1.082 2.369
C10–H27 1.059 1.086 0.944
C11–H28 1.098 1.091 -0.453
C12–H29 1.213 1.088 -2.503
C12–H30 0.996 1.089 3.920
C13–H31 1.028 1.088 2.209
C13–H32 1.055 1.087 1.468
C14–H33 1.064 1.088 1.101
C14–H34 0.959 1.089 6.087

C=CC(=C=O)CC#N

Energy above the relaxed shape: 0.897 eV

atom x y z Fx Fy Fz
C1 1.425 -0.977 1.197 3.789 -3.256 0.308
C2 1.083 -0.972 -0.088 -1.850 1.842 0.210
C3 -0.018 -0.088 -0.549 0.998 -1.580 -0.081
C4 -0.362 -0.083 -1.809 -1.388 -0.471 -6.151
O5 -0.647 -0.132 -3.006 1.302 0.317 5.353
C6 -0.750 0.678 0.443 1.065 4.742 -0.714
C7 -1.756 1.580 -0.224 0.621 -1.007 1.088
N8 -2.582 2.234 -0.691 -0.186 0.275 -0.267
H9 1.064 -0.427 2.026 -0.632 0.579 0.223
H10 2.333 -1.720 1.482 -2.263 1.854 -0.587
H11 1.500 -1.533 -0.873 0.883 -0.879 -0.345
H12 -1.211 0.123 1.191 -0.736 -1.051 1.323
H13 0.043 1.420 0.903 -1.602 -1.365 -0.358

Bond to hydrogen, length, relaxed length, force on H away from its neighbour:
C1–H9 1.058 1.082 0.691
C1–H10 1.207 1.079 -2.981
C2–H11 1.051 1.083 1.077
C6–H12 1.039 1.091 1.840
C6–H13 1.179 1.092 -2.076

COc1ccc(/C=C\C=N/C(N)=O)cc1

Energy above the relaxed shape: 1.236 eV

atom x y z Fx Fy Fz
C1 -3.254 3.596 0.408 -0.518 1.526 0.095
O2 -2.083 3.755 -0.352 1.332 -0.798 0.122
C3 -1.099 2.715 -0.222 -4.279 5.319 -1.299
C4 -0.019 2.933 -0.960 3.742 0.506 -2.425
C5 0.981 1.987 -0.959 -0.540 -1.327 1.458
C6 0.836 0.795 -0.172 -1.129 0.244 0.185
C7 1.908 -0.201 -0.204 -0.698 1.017 0.354
C8 1.769 -1.512 -0.073 2.969 -0.739 0.280
C9 0.608 -2.260 -0.159 -3.265 1.004 -1.059
N10 0.395 -3.489 -0.008 -1.001 -1.138 0.822
C11 1.361 -4.291 0.617 0.670 2.902 0.358
N12 1.552 -5.347 -0.144 1.826 -2.905 0.637
O13 1.999 -3.927 1.603 -0.473 -0.997 -0.423
C14 -0.362 0.617 0.589 0.412 2.408 -1.750
C15 -1.350 1.674 0.495 -0.835 -6.254 4.370
H16 -3.786 2.722 0.097 -0.423 -0.669 -0.065
H17 -3.042 3.545 1.496 -0.204 0.154 -0.547
H18 -3.905 4.489 0.156 0.886 -1.002 0.505
H19 0.119 3.815 -1.591 -0.407 -0.193 0.442
H20 1.899 2.089 -1.483 0.459 0.318 -0.547
H21 2.908 0.164 -0.265 0.530 0.370 -0.150
H22 2.684 -2.103 -0.030 -0.086 0.173 0.113
H23 -0.272 -1.709 -0.546 0.405 -0.163 0.121
H24 2.211 -6.039 0.270 -1.062 0.579 -0.933
H25 0.832 -5.598 -0.795 0.133 -0.188 0.045
H26 -0.528 -0.229 1.209 -0.020 -0.479 0.385
H27 -2.303 1.534 1.108 1.574 0.337 -1.098

Bond to hydrogen, length, relaxed length, force on H away from its neighbour:
C1–H16 1.069 1.091 0.776
C1–H17 1.110 1.090 -0.582
C1–H18 1.133 1.085 -1.411
C4–H19 1.093 1.081 -0.462
C5–H20 1.062 1.082 0.697
C7–H21 1.066 1.085 0.632
C8–H22 1.090 1.082 -0.162
C9–H23 1.108 1.085 -0.445
N12–H24 1.041 1.003 -1.428
N12–H25 1.003 1.003 -0.078
C14–H26 1.062 1.081 0.610
C15–H27 1.142 1.079 -1.945

CO[C@@H]1CC[C@H](SC)CC1

Energy above the relaxed shape: 4.126 eV

atom x y z Fx Fy Fz
C1 -0.672 -2.541 -1.925 2.197 -6.297 3.920
O2 -0.449 -2.131 -0.531 -0.469 -1.620 -1.769
C3 -1.388 -1.171 -0.281 -1.520 2.856 -0.066
C4 -0.983 0.105 -1.088 -1.473 2.072 8.741
C5 0.359 0.637 -0.551 1.974 2.510 -2.166
C6 0.433 0.976 0.986 1.236 -4.515 -1.842
S7 2.159 1.165 1.480 -0.549 3.741 -0.938
C8 2.325 3.008 0.781 3.950 -1.602 -3.296
C9 0.069 -0.413 1.682 -1.665 2.689 1.189
C10 -1.362 -0.760 1.250 0.482 -3.538 -0.426
H11 0.015 -3.631 -1.949 -2.146 2.952 -0.194
H12 -1.701 -2.803 -2.110 -0.280 0.185 -0.068
H13 -0.218 -1.964 -2.606 1.249 2.530 -2.266
H14 -2.458 -1.456 -0.612 1.436 0.030 0.633
H15 -1.737 0.863 -0.733 0.283 -0.451 -0.923
H16 -0.810 0.187 -2.022 0.012 -0.528 -6.788
H17 0.756 1.680 -1.245 -1.550 -2.652 2.015
H18 1.108 -0.081 -0.985 -0.166 0.418 1.401
H19 -0.337 1.684 1.159 -0.136 1.163 0.807
H20 3.373 3.423 1.028 -1.993 -0.481 0.503
H21 1.495 3.633 0.902 -1.060 0.703 1.194
H22 2.470 3.084 -0.435 -0.558 -1.009 2.620
H23 0.796 -1.178 1.367 -0.363 0.265 0.590
H24 -0.066 -0.200 2.823 1.060 -0.744 -1.823
H25 -2.126 -0.028 1.534 0.314 -0.050 -0.263
H26 -1.561 -1.742 1.819 -0.265 1.373 -0.785

Bond to hydrogen, length, relaxed length, force on H away from its neighbour:
C1–H11 1.289 1.087 -3.637
C1–H12 1.078 1.095 0.234
C1–H13 1.001 1.092 3.565
C3–H14 1.156 1.098 -1.518
C4–H15 1.127 1.093 -0.784
C4–H16 0.953 1.091 6.607
C5–H17 1.314 1.089 -3.637
C5–H18 1.125 1.091 -0.918
C6–H19 1.060 1.096 1.007
C8–H20 1.154 1.087 -1.875
C8–H21 1.046 1.088 1.399
C8–H22 1.227 1.087 -2.725
C9–H23 1.101 1.091 -0.592
C9–H24 1.169 1.090 -2.038
C10–H25 1.096 1.093 -0.321
C10–H26 1.152 1.089 -1.512